Bond dissociation enthalpies of CCc1c(F)c(S(N)(=O)=O)cc(B(O)O)c1NC(C)=O (computed, isolated molecules, 298.15 K, ±0.7 kcal/mol)

| bond | radicals formed | bond dissociation enthalpy (kcal/mol) |
| --- | --- | --- |
| N-S | CCc1c(F)c([S](=O)=O)cc(B(O)O)c1NC(C)=O + [NH2] (amino radical) | 78.6 |
| C-C | [CH3] (methyl radical) + [CH2]c1c(F)c(S(N)(=O)=O)cc(B(O)O)c1NC(C)=O | 79.0 |
| C-N | CCc1c([NH])c(B(O)O)cc(S(N)(=O)=O)c1F + C[C]=O (acetyl radical) | 83.1 |
| C-S | CCc1c(F)[c]cc(B(O)O)c1NC(C)=O + N[S](=O)=O | 85.9 |
| C-C | CCc1c(F)c(S(N)(=O)=O)cc(B(O)O)c1N[C]=O + [CH3] (methyl radical) | 89.2 |
| C-H | C[CH]c1c(F)c(S(N)(=O)=O)cc(B(O)O)c1NC(C)=O + [H] (hydrogen atom) | 90.7 |
| N-H | CCc1c(F)c(S(N)(=O)=O)cc(B(O)O)c1[N]C(C)=O + [H] (hydrogen atom) | 96.2 |
| C-H | [CH2]C(=O)Nc1c(B(O)O)cc(S(N)(=O)=O)c(F)c1CC + [H] (hydrogen atom) | 98.3 |
| C-C | [CH2]C (ethyl radical) + CC(=O)Nc1[c]c(F)c(S(N)(=O)=O)cc1B(O)O | 100.3 |
| C-H | [CH2]Cc1c(F)c(S(N)(=O)=O)cc(B(O)O)c1NC(C)=O + [H] (hydrogen atom) | 102.0 |
| N-H | CCc1c(F)c(S([NH])(=O)=O)cc(B(O)O)c1NC(C)=O + [H] (hydrogen atom) | 109.0 |
| C-N | CCc1[c]c(B(O)O)cc(S(N)(=O)=O)c1F + CC([NH])=O | 109.6 |
| C-H | CCc1c(F)c(S(N)(=O)=O)[c]c(B(O)O)c1NC(C)=O + [H] (hydrogen atom) | 112.8 |
| O-H | CCc1c(F)c(S(N)(=O)=O)cc(B([O])O)c1NC(C)=O + [H] (hydrogen atom) | 116.5 |
| C-B | CCc1c(NC(C)=O)[c]cc(S(N)(=O)=O)c1F + O[B]O | 119.6 |
| C-F | CCc1[c]c(S(N)(=O)=O)cc(B(O)O)c1NC(C)=O + [F] (fluorine atom) | 125.5 |
| B-O | CCc1c(F)c(S(N)(=O)=O)cc([B]O)c1NC(C)=O + [OH] (hydroxyl radical) | 149.5 |